**Computed enthalpies of isomers (gas phase, 298.15 K)**

C7H9N3O2 (±0.5 kcal/mol)

| isomer | enthalpy above the lowest of these (kcal/mol) |
| --- | --- |
| CN(C)c1nccc(C(=O)O)n1 | 0.0 |
| COC(=O)c1cnc(CN)cn1 | 18.8 |
| CN(C)c1ccc(C(=O)O)nn1 | 25.4 |
| COC(=O)c1cncc(NN)c1 | 32.4 |

C8H18NO4P (±0.2 kcal/mol)

| isomer | enthalpy above the lowest of these (kcal/mol) |
| --- | --- |
| CN(C)[C@H]1CCC[C@@H](OP(=O)(O)O)C1 | 0.0 |
| CN(C)[C@H]1CCC[C@H](OP(=O)(O)O)C1 | 4.3 |

C7H6F3NO4 (±0.2 kcal/mol)

| isomer | enthalpy above the lowest of these (kcal/mol) |
| --- | --- |
| CC(=O)[C@H]1C(=O)NC(=O)[C@@H]1OC(F)(F)F | 0.0 |
| CC(=O)[C@H]1C(=O)NC(=O)[C@H]1OC(F)(F)F | 3.2 |

C11H13NO2S (±0.2 kcal/mol)

| isomer | enthalpy above the lowest of these (kcal/mol) |
| --- | --- |
| C=C(CO/C=C\c1ccncc1)[S@](C)=O | 0.0 |
| C=C(CO/C=C/c1ccncc1)[S@](C)=O | 1.0 |